# Calculated geometry (gas phase, Å, at the energy minimum)

## NCc1cccc(O)c1F, C7H8FNO

Rotational constants (GHz): 2.047, 1.183, 0.794

18
NCc1cccc(O)c1F
C -1.250 -0.346 0.789
C -1.156 0.682 1.722
C -0.283 -1.670 -1.160
C -0.025 1.485 1.785
O 2.136 2.033 0.957
N -0.432 -1.187 -2.531
H 2.753 1.725 0.286
H -2.135 -0.966 0.748
H -1.126 -2.321 -0.932
F 1.950 0.029 -0.857
H -1.972 0.860 2.409
H 0.063 2.288 2.502
H 0.615 -2.286 -1.123
H 0.376 -0.635 -2.789
H -1.234 -0.574 -2.594
C 0.904 0.223 -0.013
C -0.210 -0.595 -0.105
C 1.025 1.255 0.905

## NCc1cccc(OC(=O)c2ncccn2)c1OC(F)(F)F, C13H10F3N3O3

Rotational constants (GHz): 0.502, 0.193, 0.168

32
NCc1cccc(OC(=O)c2ncccn2)c1OC(F)(F)F
H -2.943 1.074 -2.513
H -3.238 2.769 -2.198
O 0.281 -0.260 1.244
H 4.391 -4.434 1.779
F -1.442 -1.963 -0.151
C 2.312 -1.441 0.997
H -0.445 1.662 2.821
N -1.424 2.346 -3.121
C 3.789 -3.567 1.555
N 1.665 -2.492 1.494
C -0.583 0.762 0.898
H 5.412 -2.326 0.857
C 4.349 -2.405 1.044
C -1.160 0.803 -0.365
C 2.419 -3.559 1.765
C -1.999 1.848 -0.743
O 1.864 0.645 -0.094
O -0.798 -0.163 -1.308
C -0.898 1.724 1.843
F -1.024 -2.080 -2.259
H 1.903 -4.424 2.159
C -2.475 1.993 -2.170
C -2.304 2.810 0.218
H -0.732 1.608 -3.155
N 3.616 -1.331 0.753
F -2.810 -1.104 -1.554
H -0.939 3.177 -2.806
C -1.775 2.744 1.502
H -2.029 3.499 2.232
H -2.961 3.626 -0.053
C -1.515 -1.312 -1.305
C 1.494 -0.228 0.633

## NCc1cccc(OC(=O)n2ncnn2)c1OC(F)(F)F, C10H8F3N5O3

Rotational constants (GHz): 0.582, 0.209, 0.172

29
NCc1cccc(OC(=O)n2ncnn2)c1OC(F)(F)F
N -2.841 -2.214 -2.772
F -1.887 2.819 -0.288
C 1.224 -1.815 0.168
C -0.270 -2.404 -1.633
O 0.723 0.170 1.458
N 1.951 1.670 2.575
H 3.262 3.743 4.448
C -0.640 -0.394 -0.405
H -3.278 -2.741 -2.028
O 2.776 0.725 0.653
F -1.106 1.810 -2.023
H 2.083 -2.013 0.790
H -1.982 -0.357 -3.095
C -1.040 -1.262 -1.417
H -2.966 -0.386 -1.647
C 2.647 3.034 3.927
H -0.578 -3.083 -2.414
N 0.966 1.810 3.475
C -1.051 1.886 -0.692
C 0.466 -0.679 0.386
C 1.893 0.810 1.439
H -3.565 -1.997 -3.442
H 1.433 -3.563 -1.044
C 0.851 -2.673 -0.857
F 0.191 2.260 -0.380
C -2.270 -0.978 -2.246
N 3.021 2.422 2.826
N 1.398 2.673 4.337
O -1.410 0.728 -0.098

## NCc1cccc(OC(F)(F)F)c1, C8H8F3NO

Rotational constants (GHz): 2.139, 0.376, 0.343

21
NCc1cccc(OC(F)(F)F)c1
H -1.006 0.212 1.664
H 2.706 0.686 -0.416
F 2.855 1.397 3.457
F 3.473 0.098 1.858
H 1.607 0.017 -2.507
C 1.657 0.442 -0.414
H -3.092 0.363 -0.823
C -0.455 0.168 0.734
H -2.880 -0.686 0.569
H -2.470 -2.481 -1.012
C -0.323 -0.261 -1.624
H -0.802 -0.567 -2.543
C 1.025 0.060 -1.597
C -1.076 -0.206 -0.451
C 2.680 1.122 2.177
C 0.895 0.489 0.742
O 1.377 0.848 2.000
H -3.853 -1.744 -1.446
C -2.552 -0.515 -0.462
F 3.088 2.175 1.466
N -2.854 -1.616 -1.371

## NCc1cccc(Oc2noc(/N=N/c3nnno3)n2)c1N, C10H9N9O3

Rotational constants (GHz): 0.467, 0.133, 0.119

31
NCc1cccc(Oc2noc(/N=N/c3nnno3)n2)c1N
C -1.188 -1.896 -1.701
N 0.466 1.108 -1.405
N -0.205 3.651 -0.645
O 2.275 2.041 -2.281
H -1.245 -2.788 2.978
N 1.637 -1.438 0.645
H -0.082 -1.467 2.902
C 1.129 2.199 -1.628
O 1.057 -1.112 -2.034
H -1.372 -1.727 -2.752
H 1.903 -2.013 1.436
O 0.286 5.998 -0.738
H 2.353 -1.415 -0.065
C -0.334 -2.443 2.481
N -1.493 5.352 0.377
C -1.867 -2.596 0.489
C 0.052 -1.590 -1.177
C 0.385 -1.788 0.161
C -0.616 -2.286 1.013
H 0.616 -4.254 2.376
N 2.399 0.673 -2.513
N -1.372 6.720 0.434
N 0.821 -3.322 2.709
C -0.472 4.990 -0.335
N 0.852 3.532 -1.310
C -2.163 -2.412 -0.858
H -3.140 -2.661 -1.243
N -0.368 7.130 -0.193
H 1.014 -3.395 3.699
H -2.625 -2.984 1.157
C 1.297 0.193 -1.976

## NCc1cccc(Oc2noc(/N=N\c3nnno3)n2)c1N, C10H9N9O3

Rotational constants (GHz): 0.425, 0.268, 0.217

31
NCc1cccc(Oc2noc(/N=N\c3nnno3)n2)c1N
H -2.395 1.042 -0.167
N 3.531 2.177 -1.220
N 1.443 1.409 -2.150
C 0.385 -1.622 1.989
N 3.404 2.818 -0.158
H -1.647 -0.378 -2.111
C 2.385 2.455 0.746
H -0.990 -3.358 -0.563
H 0.483 -3.683 1.400
C -0.762 -2.522 0.085
N -1.511 1.086 0.326
N 1.791 1.316 0.896
O 2.047 3.391 1.618
N 1.014 0.138 -2.469
H -2.213 -2.040 -1.982
H 1.041 -1.713 2.842
C 0.977 1.594 1.958
O 0.148 0.714 2.502
C -2.150 -1.087 -1.450
H -1.551 1.700 1.124
C 2.587 1.183 -1.588
N -3.463 -0.519 -1.115
C -1.023 -0.181 0.611
N 1.066 2.815 2.435
H -3.999 -0.363 -1.959
C -1.308 -1.280 -0.219
H -3.987 -1.171 -0.546
C -0.158 -0.391 1.683
N 1.828 -0.746 -2.150
C 0.072 -2.709 1.183
O 2.957 -0.074 -1.550